## Reaction enthalpies from bond strengths (calculated, isolated molecules, 298.15 K, bond dissociation enthalpies in kJ/mol, from a machine-learned potential, ±2 kJ/mol)

COc1ccc([SiH2]CC(F)F)cc1 + [H][H] → FCF + COc1ccc([SiH2]C)cc1: ΔH -18.5 kJ/mol
  broken: C-C in COc1ccc([SiH2]CC(F)F)cc1 395.3, H-H in [H][H] 435.4
  formed: C-H in FCF 425.1, C-H in COc1ccc([SiH2]C)cc1 424.1